Conformers, calculated (gas phase, atoms numbered as in the SMILES, hydrogens last, ±0.1 kcal/mol)

**CN(C)[C@H]1CC[C@@H]2CCCNC[C@@H]21**

conformer,shape,ΔE (kcal/mol)
1,C1-N2-C4-C5 57°,0.00
2,C1-N2-C4-C5 178°,0.61
3,C1-N2-C4-C5 -49°,1.23
4,C1-N2-C4-C5 151°,2.33
5,C1-N2-C4-C5 171°,3.01

**CN(C)[C@H]1CC[C@H]2CCNC[C@H]2O1**

conformer,shape,ΔE (kcal/mol)
1,C1-N2-C4-C5 170°; N2 on C4 equatorial; C8 on C7 axial; C11 on C12 equatorial; C6 on C7 equatorial; O13 on C12 axial,0.00
2,C1-N2-C4-C5 58°; N2 on C4 equatorial; C8 on C7 axial; C11 on C12 equatorial; C6 on C7 equatorial; O13 on C12 axial,2.57
3,C1-N2-C4-C5 175°,4.24
4,C1-N2-C4-C5 164°,4.87
5,C1-N2-C4-C5 -71°,5.59

**CN(C)[C@H]1CC[C@H]2CCNC[C@@H]2O1**

conformer,shape,ΔE (kcal/mol)
1,C1-N2-C4-C5 179°; N2 on C4 axial; C8 on C7 equatorial; C11 on C12 equatorial; C6 on C7 equatorial; O13 on C12 equatorial,0.00
2,C1-N2-C4-C5 -46°; N2 on C4 axial; C8 on C7 equatorial; C11 on C12 equatorial; C6 on C7 equatorial; O13 on C12 equatorial,3.33
3,C1-N2-C4-C5 172°,3.55
4,C1-N2-C4-C5 178°,5.92
5,C1-N2-C4-C5 -55°,6.19

**CN(C)[C@H]1CC[C@H]2CSC[C@H]([C@H](O)c3nnn[nH]3)C[C@@]21N**

conformer,shape,ΔE (kcal/mol)
1,C1-N2-C4-C5 -19°; C10-C11-C12-O13 66°; C11-C12-O13-H40 56°; C11-C12-C14-N15 -59°; C19-C20-N21-H44 -56°,0.00
2,C1-N2-C4-C5 -177°; C10-C11-C12-O13 172°; C11-C12-O13-H40 -8°; C11-C12-C14-N15 -68°; C19-C20-N21-H44 -127°; hydrogen bond O13-H···N21 1.94 Å; hydrogen bond N21-H···N2 2.20 Å,0.63
3,C1-N2-C4-C5 61°; C10-C11-C12-O13 50°; C11-C12-O13-H40 178°; C11-C12-C14-N15 -161°; C19-C20-N21-H44 127°; hydrogen bond N21-H···N2 2.20 Å,0.63
4,C1-N2-C4-C5 -37°; C10-C11-C12-O13 66°; C11-C12-O13-H40 55°; C11-C12-C14-N15 -63°; C19-C20-N21-H44 -67°,1.10
5,C1-N2-C4-C5 -16°; C10-C11-C12-O13 -60°; C11-C12-O13-H40 -134°; C11-C12-C14-N15 127°; C19-C20-N21-H44 -57°; hydrogen bond O13-H···N15 2.13 Å,1.40